**Vibrations, computed (isolated molecules, harmonic)**

COc1ccc(COC(=O)/C=C\C(F)F)cc1, C12H12F2O3

Frequencies (harmonic, cm-1): 11, 22, 28, 41, 64, 85, 123, 137, 201, 214, 250, 263, 272, 310, 368, 391, 408, 424, 458, 479, 519, 533, 586, 641, 647, 725, 728, 744, 776, 828, 840, 844, 864, 890, 960, 979, 991, 1015, 1016, 1033, 1082, 1086, 1096, 1129, 1132, 1182, 1196, 1213, 1229, 1249, 1254, 1284, 1303, 1338, 1362, 1363, 1399, 1405, 1458, 1463, 1480, 1497, 1507, 1518, 1558, 1631, 1665, 1721, 1774, 3024, 3092, 3093, 3152, 3160, 3176, 3177, 3195, 3196, 3208, 3209, 3223
Zero-point energy: 587 kJ/mol
Entropy at 298.15 K (vibrations below 60 cm^-1 counted as 60): 541.9 J/(mol K)
Rotational constants (GHz): 0.879, 0.179, 0.160

COc1ccc(COC(=O)/C=C/CN)cc1, C12H15NO3

Frequencies (harmonic, cm-1): 18, 27, 48, 70, 84, 116, 122, 166, 193, 206, 240, 254, 274, 281, 302, 353, 376, 424, 446, 493, 525, 571, 590, 646, 696, 727, 740, 776, 823, 833, 843, 865, 870, 922, 936, 953, 988, 997, 1004, 1027, 1032, 1043, 1084, 1127, 1132, 1171, 1183, 1195, 1205, 1213, 1248, 1282, 1299, 1306, 1324, 1337, 1350, 1362, 1410, 1432, 1458, 1480, 1496, 1496, 1506, 1518, 1557, 1630, 1659, 1665, 1715, 1770, 2977, 3021, 3051, 3088, 3089, 3148, 3158, 3168, 3175, 3196, 3210, 3221, 3221, 3510, 3600
Zero-point energy: 672 kJ/mol
Entropy at 298.15 K (vibrations below 60 cm^-1 counted as 60): 535.3 J/(mol K)
Rotational constants (GHz): 1.048, 0.195, 0.185

COc1ccc(COC(=O)/C=C/N(C)C)cc1, C13H17NO3

Frequencies (harmonic, cm-1): 18, 24, 42, 63, 87, 104, 115, 126, 160, 177, 206, 217, 244, 266, 283, 299, 320, 364, 385, 413, 425, 458, 491, 525, 559, 594, 646, 723, 732, 745, 775, 816, 828, 838, 862, 871, 951, 965, 980, 1004, 1007, 1033, 1049, 1084, 1092, 1123, 1130, 1132, 1167, 1183, 1187, 1197, 1213, 1248, 1270, 1281, 1299, 1330, 1336, 1360, 1379, 1404, 1444, 1455, 1457, 1475, 1480, 1493, 1495, 1497, 1506, 1518, 1520, 1538, 1557, 1631, 1664, 1681, 1750, 3003, 3007, 3022, 3084, 3088, 3090, 3093, 3138, 3142, 3143, 3156, 3175, 3182, 3197, 3206, 3220, 3232
Zero-point energy: 745 kJ/mol
Entropy at 298.15 K (vibrations below 60 cm^-1 counted as 60): 563.3 J/(mol K)
Rotational constants (GHz): 0.858, 0.173, 0.160

CP(C)/C=C/C(=O)OCC(F)F, C7H11F2O2P

Frequencies (harmonic, cm-1): 19, 39, 51, 65, 88, 116, 144, 196, 201, 216, 250, 270, 283, 311, 340, 391, 480, 517, 590, 684, 699, 720, 725, 794, 830, 865, 898, 901, 929, 964, 972, 1008, 1074, 1123, 1148, 1162, 1193, 1258, 1311, 1317, 1329, 1336, 1367, 1410, 1458, 1467, 1468, 1476, 1481, 1483, 1664, 1782, 3027, 3030, 3097, 3116, 3117, 3118, 3132, 3132, 3133, 3169, 3196
Zero-point energy: 461 kJ/mol
Entropy at 298.15 K (vibrations below 60 cm^-1 counted as 60): 504.8 J/(mol K)
Rotational constants (GHz): 2.349, 0.245, 0.240

CP(C)/C=C\C(=O)OCC=O, C7H11O3P

Frequencies (harmonic, cm-1): 23, 56, 77, 110, 119, 156, 174, 194, 211, 220, 267, 281, 288, 374, 395, 537, 635, 665, 692, 706, 725, 772, 802, 827, 838, 876, 895, 924, 949, 973, 995, 1105, 1120, 1191, 1237, 1303, 1311, 1328, 1390, 1403, 1410, 1459, 1466, 1471, 1479, 1488, 1634, 1770, 1804, 2934, 3028, 3038, 3060, 3116, 3117, 3119, 3125, 3132, 3164, 3199
Zero-point energy: 450 kJ/mol
Entropy at 298.15 K (vibrations below 60 cm^-1 counted as 60): 475.3 J/(mol K)
Rotational constants (GHz): 2.225, 0.476, 0.434

CP(C)/C=C/C(=O)OCCN, C7H14NO2P

Frequencies (harmonic, cm-1): 25, 53, 62, 75, 117, 136, 175, 198, 213, 219, 243, 252, 282, 291, 324, 362, 447, 507, 676, 704, 721, 733, 789, 826, 840, 861, 878, 902, 911, 924, 969, 996, 1006, 1018, 1091, 1147, 1196, 1221, 1268, 1284, 1315, 1330, 1335, 1394, 1396, 1418, 1468, 1468, 1478, 1483, 1490, 1509, 1650, 1668, 1777, 3030, 3034, 3052, 3056, 3099, 3111, 3121, 3124, 3130, 3131, 3138, 3197, 3503, 3589
Zero-point energy: 547 kJ/mol
Entropy at 298.15 K (vibrations below 60 cm^-1 counted as 60): 496.4 J/(mol K)
Rotational constants (GHz): 2.140, 0.329, 0.302